# Calculated bond dissociation enthalpy by substituent (gas phase, 298.15 K, ±0.02 eV)

| substituent | molecule | product | bond dissociation enthalpy (eV) |
| --- | --- | --- | --- |
| aminomethyl | NCCCBr | NCC[CH]Br + [H] | 4.285 |
| vinyl | C=CCCBr | C=CC[CH]Br + [H] | 4.293 |
| 4-nitrophenyl | O=[N+]([O-])c1ccc(CCBr)cc1 | O=[N+]([O-])c1ccc(C[CH]Br)cc1 + [H] | 4.294 |
| allyl | C=CCCCBr | C=CCC[CH]Br + [H] | 4.304 |
| ethynyl | C#CCCBr | C#CC[CH]Br + [H] | 4.327 |

| substituent | molecule | product | bond dissociation enthalpy (eV) |
| --- | --- | --- | --- |
| isopropyl | CC(C)c1ccncc1O | CC(C)c1[c]cncc1O + [H] | 4.868 |
| cyclopropyl | Oc1cnccc1C1CC1 | Oc1cnc[c]c1C1CC1 + [H] | 4.891 |
| amino | Nc1ccncc1O | Nc1[c]cncc1O + [H] | 4.927 |
| methoxycarbonyl | COC(=O)c1ccncc1O | COC(=O)c1[c]cncc1O + [H] | 4.929 |
| bromo | Oc1cnccc1Br | Oc1cnc[c]c1Br + [H] | 4.936 |

| substituent | molecule | product | bond dissociation enthalpy (eV) |
| --- | --- | --- | --- |
| vinyl | C=Cc1ccc(Cc2ccccc2)[nH]1 | C=CC1=CC=C(Cc2ccccc2)[N]1 + [H] | 3.767 |
| bromo | Brc1ccc(Cc2ccccc2)[nH]1 | BrC1=CC=C(Cc2ccccc2)[N]1 + [H] | 3.808 |
| methyl | Cc1ccc(Cc2ccccc2)[nH]1 | CC1=CC=C(Cc2ccccc2)[N]1 + [H] | 3.862 |
| acetyl | CC(=O)c1ccc(Cc2ccccc2)[nH]1 | CC(=O)C1=CC=C(Cc2ccccc2)[N]1 + [H] | 4.140 |
| carboxy | O=C(O)c1ccc(Cc2ccccc2)[nH]1 | O=C(O)C1=CC=C(Cc2ccccc2)[N]1 + [H] | 4.196 |